# Bonds broken and formed (computed, isolated molecules, 298.15 K, bond dissociation enthalpies in kJ/mol, ±3 kJ/mol)

FC(F)(F)Oc1ccc(C(F)(F)F)cc1 + S -> FC(F)(F)c1ccc(S)cc1 + OC(F)(F)F
Broken: C-O in FC(F)(F)Oc1ccc(C(F)(F)F)cc1 459.8, S-H in S 380.5
Formed: C-S in FC(F)(F)c1ccc(S)cc1 368.2, O-H in OC(F)(F)F 500.1
ΔH = 840.3 - 868.3 = -28.0 kJ/mol

COC(=O)c1cccc(C=CCBr)c1 + C -> CBr + CC=Cc1cccc(C(=O)OC)c1
Broken: Br-C in COC(=O)c1cccc(C=CCBr)c1 217.5, C-H in C 438.0
Formed: Br-C in CBr 293.5, C-H in CC=Cc1cccc(C(=O)OC)c1 347.3
ΔH = 655.5 - 640.8 = 14.7 kJ/mol